## Calculated bonds broken and formed (isolated molecules, 298.15 K, bond dissociation enthalpies in kJ/mol, ±2 kJ/mol)

COC(=O)c1ccc(Cl)c(C#N)c1 + [H][H] (hydrogen) -> N#Cc1ccccc1Cl + COC=O (methyl formate)
Broken: C-C in COC(=O)c1ccc(Cl)c(C#N)c1 453.3, H-H in [H][H] (hydrogen) 435.4
Formed: C-H in N#Cc1ccccc1Cl 477.3, C-H in COC=O (methyl formate) 415.9
ΔH = 888.7 - 893.2 = -4.5 kJ/mol